**Acidities, calculated (gas phase, 298.15 K, from a machine-learned potential, ±0.4 kcal/mol)**

C#CCCC(C)C:

ion formed     atom  deprotonation enthalpy (kcal/mol)
[C-]#CCCC(C)C  C     379.7

C#CCCCBr:

ion formed   atom  deprotonation enthalpy (kcal/mol)
[C-]#CCCCBr  C     374.7

C#CCCCC#CC:

ion formed     atom  deprotonation enthalpy (kcal/mol)
[C-]#CCCCC#CC  C     378.7

C#CCCCC=C:

ion formed    atom  deprotonation enthalpy (kcal/mol)
[C-]#CCCCC=C  C     379.1

C#CCCCCC#C:

ion formed     atom  deprotonation enthalpy (kcal/mol)
[C-]#CCCCCC#C  C     377.4

C#CCCCCC(=O)O:

ion formed         atom  deprotonation enthalpy (kcal/mol)
C#CCCCCC(=O)[O-]   O     342.9
C#CCCC[CH-]C(=O)O  C     363.6
[C-]#CCCCCC(=O)O   C     377.1